## Acidities, calculated (gas phase, 298.15 K, machine-learned potential, ±0.5 kcal/mol)

### CSCC(=O)CCc1ccccc1

ion formed: atom; deprotonation enthalpy (kcal/mol)
CS[CH-]C(=O)CCc1ccccc1: C; 353.4
CSCC(=O)[CH-]Cc1ccccc1: C; 357.2

### C=CC(N)C(=O)OCSC

C=C[C-](N)C(=O)OCSC: C; 349.8
C=CC([NH-])C(=O)OCSC: N; 377.5

### CC(=O)NCC(=N)OCc1ccc(Cl)cc1

CC(=O)[N-]CC(=N)OCc1ccc(Cl)cc1: N; 346.6
[CH2-]C(=O)NCC(=N)OCc1ccc(Cl)cc1: C; 367.2

### Cc1ccc(C2CC=CC(=O)C2)cc1

Cc1ccc(C2[CH-]C(=O)C=CC2)cc1: C; 364.3

### O=C(O)N1CCN(O)CC1

O=C([O-])N1CCN(O)CC1: O; 342.0
O=C(O)N1CCN([O-])CC1: O; 367.4

### CC(=O)n1ccnn1

[CH2-]C(=O)n1ccnn1: C; 350.5

### CS(=O)(=O)CBc1ccc(C#N)cc1

CS(=O)(=O)[CH-]Bc1ccc(C#N)cc1: C; 321.7

### CN(C)C1C=C1N

CN(C)C1C=C1[NH-]: N; 363.2